Vibrations, calculated (gas phase, harmonic)

C#CCC(=O)OC(=O)Cc1ccc(C#N)cc1, C13H9NO3:

Vibrational wavenumbers, cm⁻¹: 20, 40, 50, 70, 73, 85, 118, 141, 164, 204, 251, 286, 321, 353, 394, 406, 415, 461, 472, 524, 547, 556, 612, 654, 657, 672, 680, 698, 724, 788, 789, 837, 855, 878, 933, 966, 976, 984, 991, 995, 1042, 1122, 1136, 1155, 1200, 1218, 1229, 1252, 1276, 1321, 1329, 1332, 1350, 1446, 1453, 1483, 1548, 1614, 1660, 1820, 1858, 2187, 2281, 3076, 3082, 3132, 3149, 3190, 3192, 3210, 3212, 3453
Zero-point energy: 494 kJ/mol
Entropy at 298.15 K (vibrations below 60 cm^-1 counted as 60): 531.8 J/(mol K)
Rotational constants (GHz): 0.954, 0.284, 0.260

CO[C@@](O)(Cc1ccncc1)C1CCC1, C12H17NO2:

Vibrational wavenumbers, cm⁻¹: 34, 60, 66, 85, 121, 140, 162, 206, 223, 254, 294, 318, 330, 378, 392, 410, 442, 500, 552, 579, 616, 678, 689, 750, 772, 787, 823, 847, 887, 891, 898, 925, 946, 967, 981, 1004, 1008, 1010, 1026, 1046, 1093, 1099, 1108, 1125, 1147, 1184, 1205, 1215, 1221, 1236, 1242, 1249, 1258, 1264, 1266, 1276, 1288, 1293, 1315, 1364, 1372, 1434, 1446, 1475, 1482, 1483, 1491, 1508, 1517, 1522, 1531, 1608, 1648, 3033, 3062, 3064, 3066, 3067, 3077, 3106, 3117, 3122, 3128, 3142, 3142, 3168, 3174, 3187, 3208, 3783
Zero-point energy: 722 kJ/mol
Entropy at 298.15 K (vibrations below 60 cm^-1 counted as 60): 497.9 J/(mol K)
Rotational constants (GHz): 1.366, 0.344, 0.306

CC(C)(C)CCO[C@@H]1C[C@@H](B(O)O)[C@@H](CN)[C@H]1S(N)(=O)=O, C12H27BN2O5S:

Vibrational wavenumbers, cm⁻¹: 21, 28, 35, 40, 58, 70, 89, 105, 118, 148, 157, 180, 206, 215, 222, 238, 249, 269, 273, 286, 294, 315, 332, 335, 346, 362, 374, 407, 415, 419, 434, 439, 467, 481, 501, 521, 537, 540, 584, 614, 634, 679, 707, 762, 772, 796, 834, 846, 878, 887, 907, 929, 938, 944, 950, 956, 962, 971, 995, 1007, 1016, 1020, 1034, 1037, 1066, 1073, 1091, 1098, 1109, 1124, 1145, 1160, 1165, 1188, 1198, 1230, 1233, 1245, 1251, 1266, 1281, 1290, 1306, 1320, 1329, 1344, 1351, 1364, 1369, 1377, 1387, 1397, 1402, 1404, 1405, 1426, 1428, 1432, 1442, 1485, 1487, 1491, 1493, 1495, 1510, 1511, 1515, 1517, 1525, 1604, 1653, 2999, 3020, 3022, 3022, 3024, 3029, 3041, 3046, 3058, 3065, 3075, 3078, 3095, 3096, 3101, 3102, 3103, 3105, 3113, 3114, 3131, 3291, 3495, 3580, 3609, 3848, 3884
Zero-point energy: 1090 kJ/mol
Entropy at 298.15 K (vibrations below 60 cm^-1 counted as 60): 667.1 J/(mol K)
Rotational constants (GHz): 0.444, 0.166, 0.132

CC(C)(C)CCO[C@@H]1C[C@@H](B(O)O)[C@H](CN)[C@@H]1S(N)(=O)=O, C12H27BN2O5S:

Vibrational wavenumbers, cm⁻¹: 19, 19, 29, 36, 66, 81, 90, 97, 147, 152, 166, 210, 218, 236, 238, 248, 250, 261, 278, 289, 297, 304, 322, 331, 345, 359, 368, 385, 405, 408, 433, 444, 463, 484, 491, 514, 546, 578, 604, 643, 664, 690, 713, 723, 756, 822, 854, 879, 889, 893, 906, 940, 950, 952, 961, 980, 985, 1002, 1005, 1018, 1032, 1042, 1060, 1070, 1085, 1100, 1103, 1122, 1124, 1135, 1145, 1168, 1192, 1202, 1218, 1220, 1238, 1244, 1260, 1280, 1290, 1295, 1303, 1321, 1325, 1338, 1357, 1370, 1374, 1384, 1394, 1402, 1403, 1406, 1422, 1431, 1437, 1439, 1446, 1470, 1487, 1492, 1497, 1506, 1510, 1513, 1513, 1528, 1534, 1602, 1657, 2965, 2986, 2996, 3016, 3021, 3022, 3023, 3028, 3054, 3056, 3070, 3076, 3080, 3092, 3097, 3099, 3105, 3107, 3110, 3124, 3134, 3349, 3495, 3498, 3581, 3625, 3849
Zero-point energy: 1092 kJ/mol
Entropy at 298.15 K (vibrations below 60 cm^-1 counted as 60): 659.3 J/(mol K)
Rotational constants (GHz): 0.431, 0.179, 0.140

CC(=O)OC[C@@H](CN)C(=O)O, C6H11NO4:

Vibrational wavenumbers, cm⁻¹: 43, 64, 71, 84, 125, 166, 209, 270, 300, 344, 350, 382, 431, 475, 598, 623, 645, 694, 750, 826, 865, 884, 945, 997, 1019, 1022, 1043, 1071, 1075, 1084, 1144, 1217, 1272, 1287, 1291, 1313, 1353, 1393, 1404, 1420, 1433, 1481, 1489, 1506, 1511, 1523, 1665, 1784, 1821, 3028, 3066, 3086, 3092, 3095, 3145, 3153, 3184, 3188, 3494, 3588
Zero-point energy: 478 kJ/mol
Entropy at 298.15 K (vibrations below 60 cm^-1 counted as 60): 448.3 J/(mol K)
Rotational constants (GHz): 2.128, 0.660, 0.564

F[C@@H]1N[C@H]1Br, C2H3BrFN:

Vibrational wavenumbers, cm⁻¹: 207, 256, 325, 533, 688, 834, 912, 1013, 1038, 1107, 1155, 1208, 1278, 1302, 1447, 3196, 3216, 3546
Zero-point energy: 139 kJ/mol
Entropy at 298.15 K (vibrations below 60 cm^-1 counted as 60): 311.4 J/(mol K)
Rotational constants (GHz): 11.617, 1.448, 1.362